## Calculated geometry and vibrations of O/C(=C/F)CC1CCC1, C7H11FO (gas phase, Å, at the energy minimum)

Frequencies (harmonic, cm-1): 35, 60, 121, 161, 238, 275, 330, 348, 392, 445, 544, 578, 658, 758, 771, 797, 872, 894, 915, 939, 970, 987, 1067, 1109, 1133, 1145, 1202, 1211, 1240, 1259, 1264, 1270, 1275, 1292, 1307, 1332, 1393, 1433, 1482, 1485, 1491, 1518, 1753, 3040, 3052, 3054, 3068, 3070, 3107, 3114, 3117, 3133, 3211, 3826
Zero-point energy: 445.8 kJ/mol
Entropy at 298.15 K (vibrations below 60 cm^-1 counted as 60): 400.0 J/(mol K)
Rotational constants (GHz): 2.666, 0.956, 0.825

20
O/C(=C/F)CC1CCC1
O 1.3346 -1.5433 -1.7914
C 0.5103 -0.4491 -1.8389
C -0.4389 -0.3217 -2.7633
F -1.2431 0.7633 -2.7857
C 0.7829 0.5267 -0.7479
C 0.4308 -0.0372 0.6177
C -1.0573 -0.2956 0.9439
C -0.7779 0.2039 2.3789
C 0.4839 0.9100 1.8364
H 1.1071 -2.1495 -2.5007
H -0.6515 -1.0281 -3.5518
H 0.2032 1.4307 -0.9310
H 1.8425 0.7924 -0.7790
H 1.0164 -0.9358 0.8147
H -1.6947 0.4015 0.3981
H -1.4422 -1.3046 0.8152
H -0.5146 -0.6208 3.0394
H -1.5357 0.8167 2.8610
H 1.3828 0.9059 2.4492
H 0.2613 1.9346 1.5352